A distorted molecule: calculated forces (eV/Å, ±0.009) and positions (Å); atoms in the order of the SMILES, hydrogens last

## CC(=O)O[C@@H]1CC[C@H]1c1ccncc1

Energy above the relaxed shape: 1.66 eV

{"atoms": ["C", "C", "O", "O", "C", "C", "C", "C", "C", "C", "C", "N", "C", "C", "H", "H", "H", "H", "H", "H", "H", "H", "H", "H", "H", "H", "H"],
 "forces": [[1.07, 1.79, 0.02], [-1.11, 2.73, 6.79], [-0.63, -2.16, -4.66], [-0.56, -1.29, 0.03], [2.51, 1.07, -2.69], [0.28, 2.12, 3.26], [1.78, -1.63, 1.38], [-1.73, 0.18, -3.77], [-1.5, 1.54, -0.09], [0.71, -3.57, 1.02], [2.27, 2.53, -2.46], [-1.96, -2.12, 1.97], [-2.39, 4.42, -0.46], [4.3, -0.26, -1.71], [-0.51, -0.17, -0.46], [0.47, -1.82, -0.87], [0.03, 0.0, 0.23], [0.03, -0.15, 0.76], [-0.54, -1.41, -1.54], [-0.11, -0.1, -0.83], [-0.2, 0.59, -0.62], [-2.06, 0.43, -0.32], [1.63, -0.75, 3.33], [-1.07, 0.64, 0.23], [-0.48, -0.27, 0.59], [1.48, -1.46, -0.23], [-1.7, -0.9, 1.11]],
 "positions": [[-2.63, -2.32, 2.28], [-1.87, -2.18, 0.9], [-2.27, -2.67, -0.06], [-0.9, -1.23, 1.03], [-0.25, -1.05, -0.16], [0.74, -2.14, -0.78], [1.72, -0.96, -1.11], [1.0, -0.11, -0.04], [0.83, 1.33, -0.28], [1.74, 2.12, -1.0], [1.52, 3.45, -1.14], [0.52, 4.17, -0.74], [-0.38, 3.35, -0.02], [-0.37, 2.02, 0.2], [-1.91, -2.61, 3.07], [-2.99, -1.27, 2.62], [-3.45, -3.01, 2.13], [-0.9, -0.69, -1.0], [0.32, -2.72, -1.51], [1.12, -2.69, 0.11], [1.6, -0.65, -2.12], [2.85, -1.19, -0.93], [1.38, -0.25, 0.88], [2.69, 1.64, -1.37], [2.27, 3.99, -1.77], [-1.29, 4.01, 0.29], [-1.08, 1.49, 0.71]]}